## Acidities of CC(=O)NC1CC(C(F)(F)F)OC1=O, calculated (gas phase, 298.15 K, from a machine-learned potential, ±2 kJ/mol)

| ion formed | atom | deprotonation enthalpy (kJ/mol) |
| --- | --- | --- |
| CC(=O)[N-]C1CC(C(F)(F)F)OC1=O | N | 1433.2 |
| CC(=O)N[C-]1CC(C(F)(F)F)OC1=O | C | 1453.6 |
| [CH2-]C(=O)NC1CC(C(F)(F)F)OC1=O | C | 1520.0 |